**Reaction enthalpies from bond strengths, computed (isolated molecules, 298.15 K, bond dissociation enthalpies in kJ/mol, machine-learned potential, ±2 kJ/mol)**

CC(=O)C(=O)CC1CCC1 + OO → CC(=O)C(=O)O + OCC1CCC1: ΔH -283 kJ/mol
  broken: C-C in CC(=O)C(=O)CC1CCC1 349, O-O in OO 210
  formed: C-O in CC(=O)C(=O)O 452, C-O in OCC1CCC1 390

CC(=O)C(=O)CCCl + [H][H] → O=CC(=O)CCCl + C: ΔH -18 kJ/mol
  broken: C-C in CC(=O)C(=O)CCCl 357, H-H in [H][H] 435
  formed: C-H in O=CC(=O)CCCl 372, C-H in C 438

CC(=O)CC(=O)C(=O)C[N+](=O)[O-] + Cl → O=C(Cl)C[N+](=O)[O-] + CC(=O)CC=O: ΔH 31 kJ/mol
  broken: C-C in CC(=O)CC(=O)C(=O)C[N+](=O)[O-] 317, Cl-H in Cl 431
  formed: C-Cl in O=C(Cl)C[N+](=O)[O-] 345, C-H in CC(=O)CC=O 372

CC(=O)CCC(=O)C(=O)CC(F)(F)F + O → OC(F)(F)F + CC(=O)CCC(=O)C(C)=O: ΔH -2 kJ/mol
  broken: C-C in CC(=O)CCC(=O)C(=O)CC(F)(F)F 381, O-H in O 496
  formed: C-O in OC(F)(F)F 480, C-H in CC(=O)CCC(=O)C(C)=O 399